Conformers (computed, isolated molecules, atoms numbered as in the SMILES, hydrogens last, ±0.4 kJ/mol)

CCc1c(OC)c[nH]c1C(F)(F)[N+](=O)[O-]:

conformer: shape, ΔE (kJ/mol)
1: C1-C2-C3-C4 84°; C3-C4-O5-C6 179°; N8-C9-C10-F11 -151°; C9-C10-N13-O14 99°, 0.0
2: C1-C2-C3-C4 79°; C3-C4-O5-C6 180°; N8-C9-C10-F11 31°; C9-C10-N13-O14 -99°, 0.4
3: C1-C2-C3-C4 -96°; C3-C4-O5-C6 179°; N8-C9-C10-F11 -47°; C9-C10-N13-O14 106°, 0.4

CCc1c(OC)c[nH]c1[Si](C)(C)CCOC(N)=O:

1: C1-C2-C3-C4 72°; C3-C4-O5-C6 179°; N8-C9-Si10-C11 119°; C9-Si10-C13-C14 70°; Si10-C13-C14-O15 -167°; hydrogen bond N8-H···O18 1.98 Å, 0.0
2: C1-C2-C3-C4 80°; C3-C4-O5-C6 179°; N8-C9-Si10-C11 89°; C9-Si10-C13-C14 -69°; Si10-C13-C14-O15 60°, 11.8
3: C1-C2-C3-C4 74°; C3-C4-O5-C6 179°; N8-C9-Si10-C11 113°; C9-Si10-C13-C14 80°; Si10-C13-C14-O15 -56°, 13.8
4: C1-C2-C3-C4 -77°; C3-C4-O5-C6 -179°; N8-C9-Si10-C11 138°; C9-Si10-C13-C14 -58°; Si10-C13-C14-O15 177°, 19.0

CCc1c(S)cnnc1N(O)CNc1nc2c(o1)CCC2:

1: C1-C2-C3-C4 100°; C3-C4-S5-H27 -34°; N8-C9-N10-O11 152°; C9-N10-O11-H29 -92°; C9-N10-C12-N13 54°; hydrogen bond O11-H···N15 1.77 Å, 0.0
2: C1-C2-C3-C4 80°; C3-C4-S5-H27 2°; N8-C9-N10-O11 118°; C9-N10-O11-H29 -79°; C9-N10-C12-N13 69°, 16.4
3: C1-C2-C3-C4 -91°; C3-C4-S5-H27 179°; N8-C9-N10-O11 -110°; C9-N10-O11-H29 -134°; C9-N10-C12-N13 66°, 16.5
4: C1-C2-C3-C4 -87°; C3-C4-S5-H27 8°; N8-C9-N10-O11 -107°; C9-N10-O11-H29 61°; C9-N10-C12-N13 61°, 24.2

CCc1c(S)nc(F)c(C)c1NC(C)=O:

1: C1-C2-C3-C4 91°; C3-C4-S5-H21 178°; C9-C11-N12-C13 60°; C11-N12-C13-C14 175°, 0.0
2: C1-C2-C3-C4 90°; C3-C4-S5-H21 178°; C9-C11-N12-C13 61°; C11-N12-C13-C14 172°, 0.2
3: C1-C2-C3-C4 87°; C3-C4-S5-H21 -179°; C9-C11-N12-C13 113°; C11-N12-C13-C14 -169°, 5.6
4: C1-C2-C3-C4 90°; C3-C4-S5-H21 178°; C9-C11-N12-C13 68°; C11-N12-C13-C14 -7°, 6.7
5: C1-C2-C3-C4 84°; C3-C4-S5-H21 180°; C9-C11-N12-C13 95°; C11-N12-C13-C14 9°, 9.2